## Vibrations of CCc1cc(S(C)(=O)=O)n[nH]1, C6H10N2O2S (computed, gas phase, harmonic)

Vibrational wavenumbers, cm⁻¹: 18, 28, 91, 133, 158, 209, 218, 276, 305, 322, 353, 400, 449, 511, 557, 578, 666, 704, 717, 783, 788, 835, 969, 976, 979, 998, 1042, 1067, 1094, 1136, 1178, 1210, 1263, 1320, 1352, 1362, 1380, 1414, 1420, 1444, 1457, 1465, 1485, 1496, 1506, 1514, 1606, 3045, 3049, 3063, 3099, 3126, 3132, 3170, 3182, 3282, 3662
Zero-point energy: 104.4 kcal/mol
Entropy at 298.15 K (vibrations below 60 cm^-1 counted as 60): 441.3 J/(mol K)
Rotational constants (GHz): 2.452, 0.517, 0.488